# Proton affinities of CC(=N)C(C)=O, calculated (isolated molecules, 298.15 K, machine-learned potential, ±0.4 kcal/mol)

ion formed,atom,proton affinity (kcal/mol)
CC(=[NH2+])C(C)=O,N,215.0
CC(=N)C(C)=[OH+],O,191.6